# Bond dissociation enthalpies (computed, gas phase, 298.15 K, machine-learned potential, ±0.6 kcal/mol)

## OCCc1cc(CCl)on1

| bond | radicals formed | bond dissociation enthalpy (kcal/mol) |
| --- | --- | --- |
| C-O | [OH] + [CH2]Cc1cc(CCl)on1 | 96.5 |
| C-C | [CH2]O + [CH2]c1cc(CCl)on1 | 80.0 |
| C-C | [CH2]CO + ClCc1c[c]no1 | 111.3 |
| C-C | OCCc1c[c]on1 + [CH2]Cl | 107.0 |
| C-Cl | [CH2]c1cc(CCO)no1 + [Cl] | 70.4 |
| O-H | [O]CCc1cc(CCl)on1 + [H] | 106.6 |
| C-H | O[CH]Cc1cc(CCl)on1 + [H] | 95.2 |
| C-H | OC[CH]c1cc(CCl)on1 + [H] | 92.4 |
| C-H | OCCc1[c]c(CCl)on1 + [H] | 121.7 |
| C-H | OCCc1cc([CH]Cl)on1 + [H] | 86.3 |

## CC(C)(C)N1CCc2c(C(F)F)nc3nc(NN)nnc3c21

| bond | radicals formed | bond dissociation enthalpy (kcal/mol) |
| --- | --- | --- |
| C-C | [CH3] + C[C](C)N1CCc2c(C(F)F)nc3nc(NN)nnc3c21 | 76.9 |
| C-N | C[C](C)C + NNc1nnc2c3c(c(C(F)F)nc2n1)CC[N]3 | 69.7 |
| C-C | CC(C)(C)N1CCc2[c]nc3nc(NN)nnc3c21 + F[CH]F | 101.9 |
| C-F | CC(C)(C)N1CCc2c([CH]F)nc3nc(NN)nnc3c21 + [F] | 108.7 |
| C-N | CC(C)(C)N1CCc2c(C(F)F)nc3n[c]nnc3c21 + [NH]N | 93.3 |
| N-N | CC(C)(C)N1CCc2c(C(F)F)nc3nc([NH])nnc3c21 + [NH2] | 68.1 |
| C-H | [CH2]C(C)(C)N1CCc2c(C(F)F)nc3nc(NN)nnc3c21 + [H] | 100.2 |
| C-H | CC(C)(C)N1[CH]Cc2c(C(F)F)nc3nc(NN)nnc3c21 + [H] | 87.4 |
| C-H | CC(C)(C)N1C[CH]c2c(C(F)F)nc3nc(NN)nnc3c21 + [H] | 83.9 |
| C-H | CC(C)(C)N1CCc2c([C](F)F)nc3nc(NN)nnc3c21 + [H] | 96.2 |
| N-H | CC(C)(C)N1CCc2c(C(F)F)nc3nc([N]N)nnc3c21 + [H] | 78.8 |
| N-H | CC(C)(C)N1CCc2c(C(F)F)nc3nc(N[NH])nnc3c21 + [H] | 81.8 |